## Calculated conformers of CC(C)COC(=O)[C@@H](C)O (gas phase, atoms numbered as in the SMILES, hydrogens last, ±0.4 kJ/mol)

conformer	shape	relative energy (kJ/mol)
1	C1-C2-C4-O5 -178°; C2-C4-O5-C6 84°; C4-O5-C6-O7 2°; O5-C6-C8-C9 63°; C6-C8-O10-H24 -2°; hydrogen bond O10-H···O7 2.05 Å	0.00
2	C1-C2-C4-O5 -59°; C2-C4-O5-C6 -83°; C4-O5-C6-O7 -1°; O5-C6-C8-C9 60°; C6-C8-O10-H24 0°; hydrogen bond O10-H···O7 2.04 Å	0.84
3	C1-C2-C4-O5 62°; C2-C4-O5-C6 176°; C4-O5-C6-O7 0°; O5-C6-C8-C9 58°; C6-C8-O10-H24 3°; hydrogen bond O10-H···O7 2.04 Å	1.79
4	C1-C2-C4-O5 -62°; C2-C4-O5-C6 107°; C4-O5-C6-O7 2°; O5-C6-C8-C9 66°; C6-C8-O10-H24 -8°; hydrogen bond O10-H···O7 2.05 Å	1.88
5	C1-C2-C4-O5 60°; C2-C4-O5-C6 102°; C4-O5-C6-O7 1°; O5-C6-C8-C9 59°; C6-C8-O10-H24 2°; hydrogen bond O10-H···O7 2.04 Å	2.58